## Reaction enthalpies from bond strengths, calculated (gas phase, 298.15 K, bond dissociation enthalpies in kcal/mol, ±0.5 kcal/mol)

CCC1CNC(=O)C1 + ClCl → Cl + CCC1CC(=O)NC1Cl: ΔH -33.5 kcal/mol
  broken: H-C in CCC1CNC(=O)C1 93.0, Cl-Cl in ClCl 57.8
  formed: H-Cl in Cl 103.0, C-Cl in CCC1CC(=O)NC1Cl 81.3

CCN1CCCC1=O + [H][H] → CN1CCCC1=O + C: ΔH -11.1 kcal/mol
  broken: C-C in CCN1CCCC1=O 82.6, H-H in [H][H] 104.1
  formed: C-H in CN1CCCC1=O 93.1, C-H in C 104.7

CN1CC(C#N)CC1=O + ClCl → N#CC1CC(=O)N(Cl)C1 + CCl: ΔH 5.7 kcal/mol
  broken: N-C in CN1CC(C#N)CC1=O 94.7, Cl-Cl in ClCl 57.8
  formed: N-Cl in N#CC1CC(=O)N(Cl)C1 63.2, C-Cl in CCl 83.6

CN1CC(C=O)CC1=O + BrBr → CBr + O=CC1CC(=O)N(Br)C1: ΔH 16.2 kcal/mol
  broken: C-N in CN1CC(C=O)CC1=O 94.8, Br-Br in BrBr 46.0
  formed: C-Br in CBr 70.2, N-Br in O=CC1CC(=O)N(Br)C1 54.4

CN1CC(O)CC1=O + ClCl → Cl + CN1CC(O)C(Cl)C1=O: ΔH -27.7 kcal/mol
  broken: H-C in CN1CC(O)CC1=O 97.0, Cl-Cl in ClCl 57.8
  formed: H-Cl in Cl 103.0, C-Cl in CN1CC(O)C(Cl)C1=O 79.5